Conformers (computed, gas phase, atoms numbered as in the SMILES, hydrogens last, ±0.4 kJ/mol)

C=C[C@@H]([SiH3])O/C=C\SC:

conformer: shape | relative energy (kJ/mol)
1: C1-C2-C3-Si4 -107°; C2-C3-O5-C6 75°; C3-O5-C6-C7 -169°; C6-C7-S8-C9 179° | 0.0
2: C1-C2-C3-Si4 106°; C2-C3-O5-C6 67°; C3-O5-C6-C7 -166°; C6-C7-S8-C9 168° | 3.2
3: C1-C2-C3-Si4 108°; C2-C3-O5-C6 68°; C3-O5-C6-C7 164°; C6-C7-S8-C9 -166° | 3.2
4: C1-C2-C3-Si4 107°; C2-C3-O5-C6 67°; C3-O5-C6-C7 -171°; C6-C7-S8-C9 -51° | 4.4
5: C1-C2-C3-Si4 109°; C2-C3-O5-C6 69°; C3-O5-C6-C7 173°; C6-C7-S8-C9 50° | 4.5

C=C[C@@H]([SiH3])O/C=C\[SiH3]:

1: C1-C2-C3-Si4 -107°; C2-C3-O5-C6 75°; C3-O5-C6-C7 -170° | 0.0
2: C1-C2-C3-Si4 108°; C2-C3-O5-C6 68°; C3-O5-C6-C7 175° | 3.3
3: C1-C2-C3-Si4 -112°; C2-C3-O5-C6 158°; C3-O5-C6-C7 169° | 6.2
4: C1-C2-C3-Si4 -114°; C2-C3-O5-C6 140°; C3-O5-C6-C7 157° | 6.8

C=C[C@@H]([SiH3])O/C=C/c1ccc(Cl)cc1:

1: C1-C2-C3-Si4 95°; C2-C3-O5-C6 74°; C3-O5-C6-C7 -1°; C6-C7-C8-C9 162° | 0.0
2: C1-C2-C3-Si4 -109°; C2-C3-O5-C6 74°; C3-O5-C6-C7 -174°; C6-C7-C8-C9 15° | 1.5
3: C1-C2-C3-Si4 102°; C2-C3-O5-C6 159°; C3-O5-C6-C7 2°; C6-C7-C8-C9 -155° | 5.3
4: C1-C2-C3-Si4 102°; C2-C3-O5-C6 160°; C3-O5-C6-C7 173°; C6-C7-C8-C9 17° | 10.5

C=C/C=C/O[C@@H](Br)C=C:

1: C1-C2-C3-C4 179°; C3-C4-O5-C6 -6°; C4-O5-C6-Br7 76°; O5-C6-C8-C9 1° | 0.0
2: C1-C2-C3-C4 179°; C3-C4-O5-C6 168°; C4-O5-C6-Br7 71°; O5-C6-C8-C9 -1° | 1.9
3: C1-C2-C3-C4 179°; C3-C4-O5-C6 168°; C4-O5-C6-Br7 70°; O5-C6-C8-C9 130° | 2.5
4: C1-C2-C3-C4 179°; C3-C4-O5-C6 -157°; C4-O5-C6-Br7 -67°; O5-C6-C8-C9 121° | 7.5
5: C1-C2-C3-C4 -38°; C3-C4-O5-C6 -7°; C4-O5-C6-Br7 78°; O5-C6-C8-C9 131° | 11.9

C=C/C=C\O[C@@H](Br)C=C:

1: C1-C2-C3-C4 179°; C3-C4-O5-C6 164°; C4-O5-C6-Br7 70°; O5-C6-C8-C9 130° | 0.0
2: C1-C2-C3-C4 -178°; C3-C4-O5-C6 -170°; C4-O5-C6-Br7 72°; O5-C6-C8-C9 -136° | 5.1
3: C1-C2-C3-C4 -4°; C3-C4-O5-C6 -180°; C4-O5-C6-Br7 71°; O5-C6-C8-C9 131° | 9.3
4: C1-C2-C3-C4 -179°; C3-C4-O5-C6 164°; C4-O5-C6-Br7 148°; O5-C6-C8-C9 0° | 11.8
5: C1-C2-C3-C4 -179°; C3-C4-O5-C6 -167°; C4-O5-C6-Br7 166°; O5-C6-C8-C9 125° | 13.7

C=C/C=C/O[C@@H](C=C)C(F)F:

1: C1-C2-C3-C4 -180°; C3-C4-O5-C6 -173°; C4-O5-C6-C7 80°; O5-C6-C7-C8 4°; O5-C6-C9-F10 -177° | 0.0
2: C1-C2-C3-C4 180°; C3-C4-O5-C6 -8°; C4-O5-C6-C7 84°; O5-C6-C7-C8 1°; O5-C6-C9-F10 -69° | 0.5
3: C1-C2-C3-C4 180°; C3-C4-O5-C6 172°; C4-O5-C6-C7 67°; O5-C6-C7-C8 -125°; O5-C6-C9-F10 -72° | 2.8
4: C1-C2-C3-C4 180°; C3-C4-O5-C6 -8°; C4-O5-C6-C7 83°; O5-C6-C7-C8 5°; O5-C6-C9-F10 62° | 6.1
5: C1-C2-C3-C4 180°; C3-C4-O5-C6 157°; C4-O5-C6-C7 156°; O5-C6-C7-C8 -6°; O5-C6-C9-F10 -69° | 6.3